Conformers (calculated, gas phase, atoms numbered as in the SMILES, hydrogens last, ±0.1 kcal/mol)

**O=C(O)CCSSCCl**

{"conformer": "1", "shape": "O1-C2-O3-H10 0°; O1-C2-C4-C5 3°; C2-C4-C5-S6 -177°; C4-C5-S6-S7 -59°; C5-S6-S7-C8 -88°", "relative_energy_kcal_per_mol": 0.00}
{"conformer": "2", "shape": "O1-C2-O3-H10 2°; O1-C2-C4-C5 -126°; C2-C4-C5-S6 56°; C4-C5-S6-S7 63°; C5-S6-S7-C8 -98°", "relative_energy_kcal_per_mol": 0.44}
{"conformer": "3", "shape": "O1-C2-O3-H10 0°; O1-C2-C4-C5 -45°; C2-C4-C5-S6 -61°; C4-C5-S6-S7 -66°; C5-S6-S7-C8 96°", "relative_energy_kcal_per_mol": 0.83}
{"conformer": "4", "shape": "O1-C2-O3-H10 0°; O1-C2-C4-C5 3°; C2-C4-C5-S6 -174°; C4-C5-S6-S7 -72°; C5-S6-S7-C8 104°", "relative_energy_kcal_per_mol": 1.07}
{"conformer": "5", "shape": "O1-C2-O3-H10 0°; O1-C2-C4-C5 2°; C2-C4-C5-S6 180°; C4-C5-S6-S7 175°; C5-S6-S7-C8 91°", "relative_energy_kcal_per_mol": 1.22}

16
O=C(O)CCSSCCl conformer 1, 0.00 kcal/mol
O 1.256 -1.058 2.489
C 0.411 -0.210 2.378
O -0.434 0.112 3.378
C 0.157 0.623 1.154
C 1.055 0.216 0.005
S 0.835 1.255 -1.467
S -1.123 1.017 -1.950
C -1.101 -0.427 -3.013
Cl -0.981 -1.983 -2.143
H -0.204 -0.459 4.121
H -0.894 0.518 0.882
H 0.305 1.671 1.417
H 0.911 -0.827 -0.262
H 2.105 0.354 0.265
H -0.258 -0.371 -3.692
H -2.040 -0.431 -3.560

16
O=C(O)CCSSCCl conformer 2, 0.44 kcal/mol
O -1.475 1.096 0.954
C -1.164 -0.061 1.068
O -2.065 -1.061 1.069
C 0.241 -0.570 1.232
C 0.612 -1.626 0.202
S 0.402 -1.094 -1.522
S 1.728 0.439 -1.690
C 0.703 1.902 -1.469
Cl -0.385 2.221 -2.840
H -2.930 -0.651 0.942
H 0.913 0.282 1.166
H 0.332 -1.000 2.231
H -0.037 -2.498 0.285
H 1.641 -1.946 0.347
H 0.087 1.829 -0.579
H 1.396 2.737 -1.395

16
O=C(O)CCSSCCl conformer 3, 0.83 kcal/mol
O -0.589 2.563 -0.079
C -0.175 1.613 0.528
O -0.798 1.109 1.614
C 1.081 0.856 0.187
C 1.161 0.579 -1.303
S -0.202 -0.445 -1.932
S 0.112 -2.232 -1.016
C -0.976 -2.170 0.415
Cl -2.708 -2.217 0.011
H -1.584 1.654 1.755
H 1.926 1.481 0.486
H 1.138 -0.068 0.758
H 1.069 1.508 -1.866
H 2.104 0.103 -1.558
H -0.747 -3.059 0.998
H -0.812 -1.274 1.004

16
O=C(O)CCSSCCl conformer 4, 1.07 kcal/mol
O 2.932 -1.211 -0.429
C 1.974 -1.256 0.298
O 1.821 -2.204 1.243
C 0.819 -0.295 0.287
C 0.966 0.728 -0.819
S -0.285 2.038 -0.811
S -1.988 1.116 -1.435
C -2.954 0.920 0.066
Cl -2.644 -0.561 1.015
H 2.600 -2.772 1.186
H 0.763 0.184 1.265
H -0.102 -0.866 0.177
H 1.905 1.274 -0.719
H 0.971 0.256 -1.798
H -3.994 0.881 -0.247
H -2.784 1.767 0.721

**O=C1C[C@H](Br)CN1[N+](=O)[O-]**

{"conformer": "1", "shape": "C6-N7-N8-O9 -178°", "relative_energy_kcal_per_mol": 0.00}
{"conformer": "2", "shape": "C6-N7-N8-O9 177°", "relative_energy_kcal_per_mol": 0.16}

15
O=C1C[C@H](Br)CN1[N+](=O)[O-] conformer 1, 0.00 kcal/mol
O -1.281 -1.909 0.911
C -0.715 -0.902 0.606
C -0.606 0.383 1.408
C -0.072 1.415 0.429
Br -1.548 2.260 -0.520
C 0.770 0.599 -0.544
N 0.042 -0.662 -0.563
N 0.467 -1.665 -1.433
O -0.177 -2.684 -1.465
O 1.457 -1.385 -2.090
H 0.127 0.202 2.199
H -1.555 0.637 1.866
H 0.485 2.222 0.888
H 1.782 0.458 -0.157
H 0.825 1.029 -1.537

15
O=C1C[C@H](Br)CN1[N+](=O)[O-] conformer 2, 0.16 kcal/mol
O -2.006 1.200 -0.881
C -1.129 0.488 -0.493
C -1.240 -0.953 -0.020
C 0.198 -1.434 0.054
Br 0.482 -2.848 1.337
C 0.994 -0.184 0.410
N 0.241 0.818 -0.342
N 0.707 2.138 -0.339
O 0.100 2.940 -1.004
O 1.708 2.326 0.332
H -1.878 -1.531 -0.680
H -1.695 -0.930 0.972
H 0.527 -1.832 -0.901
H 2.025 -0.221 0.076
H 0.968 0.022 1.480

**CC(=O)/C=C/N(C)Cc1ccccc1**

{"conformer": "1", "shape": "C1-C2-C4-C5 179°; C4-C5-N6-C7 5°; C5-N6-C8-C9 -96°; N6-C8-C9-C10 -131°", "relative_energy_kcal_per_mol": 0.00}
{"conformer": "2", "shape": "C1-C2-C4-C5 -179°; C4-C5-N6-C7 -6°; C5-N6-C8-C9 95°; N6-C8-C9-C10 -57°", "relative_energy_kcal_per_mol": 0.02}
{"conformer": "3", "shape": "C1-C2-C4-C5 178°; C4-C5-N6-C7 4°; C5-N6-C8-C9 -97°; N6-C8-C9-C10 -140°", "relative_energy_kcal_per_mol": 0.03}
{"conformer": "4", "shape": "C1-C2-C4-C5 0°; C4-C5-N6-C7 -5°; C5-N6-C8-C9 95°; N6-C8-C9-C10 132°", "relative_energy_kcal_per_mol": 0.93}

**NCN(O)[C@H]1C[C@H]2CCCC[C@@]2(C(F)F)S1**

{"conformer": "1", "shape": "H17-N1-C2-N3 162°; N1-C2-N3-O4 172°; C2-N3-O4-H21 73°; C2-N3-C5-C6 173°; C11-C12-C13-F14 64°; C6 on C7 axial; C13 on C12 axial; S16 on C12 equatorial", "relative_energy_kcal_per_mol": 0.00}
{"conformer": "2", "shape": "H17-N1-C2-N3 -69°; N1-C2-N3-O4 -60°; C2-N3-O4-H21 -110°; C2-N3-C5-C6 170°; C11-C12-C13-F14 64°; C6 on C7 axial; C13 on C12 axial; S16 on C12 equatorial", "relative_energy_kcal_per_mol": 1.13}
{"conformer": "3", "shape": "H17-N1-C2-N3 161°; N1-C2-N3-O4 -66°; C2-N3-O4-H21 58°; C2-N3-C5-C6 -73°; C11-C12-C13-F14 -63°; C6 on C7 axial; C13 on C12 axial; S16 on C12 equatorial; hydrogen bond O4-H···N1 2.20 Å", "relative_energy_kcal_per_mol": 1.46}
{"conformer": "4", "shape": "H17-N1-C2-N3 91°; N1-C2-N3-O4 43°; C2-N3-O4-H21 -37°; C2-N3-C5-C6 -77°; C11-C12-C13-F14 64°; C6 on C7 axial; C13 on C12 axial; S16 on C12 equatorial; hydrogen bond O4-H···N1 2.00 Å", "relative_energy_kcal_per_mol": 2.08}
{"conformer": "5", "shape": "H17-N1-C2-N3 76°; N1-C2-N3-O4 69°; C2-N3-O4-H21 -66°; C2-N3-C5-C6 -47°; C11-C12-C13-F14 -63°; C6 on C7 axial; C13 on C12 axial; S16 on C12 equatorial", "relative_energy_kcal_per_mol": 3.10}